Reaction enthalpies from bond strengths (calculated, gas phase, 298.15 K, bond dissociation enthalpies in kJ/mol, ±2 kJ/mol)

C=CCNC=CC(F)F + CCl → C + C=CCNC=CC(F)(F)Cl; broken H-C in C=CCNC=CC(F)F 386.2, C-Cl in CCl 349.7; formed H-C in C 438.0, C-Cl in C=CCNC=CC(F)(F)Cl 321.7; ΔH 735.9 - 759.7 = -23.8 kJ/mol

CP(C)CC(F)C=O + CCl → CP(C)C + O=CC(F)CCl; broken P-C in CP(C)CC(F)C=O 308.7, C-Cl in CCl 349.7; formed P-C in CP(C)C 310.6, C-Cl in O=CC(F)CCl 346.8; ΔH 658.4 - 657.4 = 1.0 kJ/mol

COCSC + O → CSCOCO + [H][H]; broken C-H in COCSC 405.5, O-H in O 496.4; formed C-O in CSCOCO 411.5, H-H in [H][H] 435.4; ΔH 901.9 - 846.9 = 55.0 kJ/mol